Deprotonation enthalpies (computed, gas phase, 298.15 K, ±1.9 kJ/mol):

CC(=O)CC=[O+][O-]

| ion formed | atom | deprotonation enthalpy (kJ/mol) |
| --- | --- | --- |
| CC(=O)[CH-]C=[O+][O-] | C | 1343 |
| [CH2-]C(=O)CC=[O+][O-] | C | 1469 |

Cc1nc(CO)no1

| ion formed | atom | deprotonation enthalpy (kJ/mol) |
| --- | --- | --- |
| Cc1nc(C[O-])no1 | O | 1546 |